Molecules relaxed and distorted, calculated positions (Å). Atoms in the order of the SMILES, hydrogens last

C#CCC(=S)OC

Relaxed:
atom,x (Å),y (Å),z (Å)
C1,-2.827,-0.419,-0.641
C2,-1.670,-0.612,-0.909
C3,-0.265,-0.864,-1.219
C4,0.641,-0.512,-0.058
S5,1.566,-1.590,0.736
O6,0.566,0.788,0.188
C7,1.343,1.305,1.271
H8,-3.849,-0.246,-0.409
H9,0.034,-0.256,-2.076
H10,-0.114,-1.911,-1.470
H11,1.122,2.366,1.296
H12,1.053,0.822,2.201
H13,2.400,1.127,1.091

920.0 kJ/mol higher:
atom,x (Å),y (Å),z (Å)
C1,-2.989,-0.315,-0.497
C2,-1.488,-0.642,-0.836
C3,-0.370,-0.903,-1.113
C4,0.495,-0.437,0.091
S5,1.682,-1.635,0.862
O6,0.503,0.733,-0.113
C7,1.316,1.315,1.356
H8,-3.951,-0.169,-0.371
H9,-0.080,-0.239,-2.013
H10,-0.078,-1.820,-1.475
H11,1.066,2.449,1.354
H12,1.235,0.871,2.213
H13,2.217,0.934,1.060

C=CC[C@@H](C=O)/C=C/c1cccs1

611.4 kJ/mol higher:
atom,x (Å),y (Å),z (Å)
C1,-3.727,1.550,1.720
C2,-2.585,1.841,1.779
C3,-1.422,0.885,1.695
C4,-0.424,1.179,0.562
C5,0.073,2.565,0.567
O6,0.201,3.036,1.644
C7,0.454,0.287,0.143
C8,0.558,-0.395,-0.955
C9,1.480,-1.602,-1.332
C10,1.721,-2.133,-2.394
C11,2.658,-2.982,-2.528
C12,3.490,-3.082,-1.379
S13,2.812,-1.904,-0.351
H14,-4.286,0.439,1.533
H15,-4.581,2.254,1.965
H16,-2.189,2.769,2.155
H17,-1.856,-0.085,1.518
H18,-0.858,0.919,2.630
H19,-1.168,1.347,-0.457
H20,0.534,2.902,-0.348
H21,0.951,-0.007,0.987
H22,-0.042,-0.280,-1.846
H23,0.920,-2.012,-3.339
H24,2.948,-3.753,-3.352
H25,4.267,-3.552,-0.941

Relaxed:
atom,x (Å),y (Å),z (Å)
C1,-3.857,1.491,1.786
C2,-2.575,1.831,1.910
C3,-1.440,0.880,1.689
C4,-0.603,1.231,0.456
C5,0.125,2.552,0.608
O6,0.241,3.153,1.647
C7,0.439,0.187,0.172
C8,0.568,-0.449,-0.999
C9,1.563,-1.458,-1.314
C10,1.649,-2.184,-2.476
C11,2.732,-3.101,-2.484
C12,3.457,-3.054,-1.327
S13,2.828,-1.901,-0.228
H14,-4.148,0.481,1.527
H15,-4.648,2.210,1.944
H16,-2.311,2.848,2.175
H17,-1.827,-0.131,1.565
H18,-0.780,0.880,2.560
H19,-1.249,1.323,-0.423
H20,0.598,2.928,-0.317
H21,1.117,-0.041,0.991
H22,-0.124,-0.223,-1.803
H23,0.952,-2.059,-3.291
H24,2.965,-3.761,-3.305
H25,4.326,-3.631,-1.062

FC(F)(F)ONC(=S)Nc1ccco1

Relaxed:
atom,x (Å),y (Å),z (Å)
F1,1.454,-3.659,-1.455
C2,0.458,-2.880,-1.829
F3,0.023,-3.263,-3.016
F4,-0.539,-3.004,-0.962
O5,0.960,-1.606,-1.848
N6,-0.074,-0.709,-2.257
C7,-0.263,0.371,-1.379
S8,-0.925,1.743,-1.993
N9,0.066,0.102,-0.108
C10,-0.094,0.929,0.993
C11,-0.668,2.130,1.247
C12,-0.448,2.354,2.649
C13,0.230,1.284,3.117
O14,0.461,0.390,2.106
H15,0.157,-0.374,-3.184
H16,0.521,-0.777,0.080
H17,-1.174,2.757,0.540
H18,-0.762,3.208,3.220
H19,0.611,1.002,4.080

168.2 kJ/mol higher:
atom,x (Å),y (Å),z (Å)
F1,1.454,-3.659,-1.455
C2,0.458,-2.880,-1.829
F3,0.023,-3.263,-3.016
F4,-0.539,-3.004,-0.962
O5,0.960,-1.606,-1.848
N6,-0.074,-0.709,-2.257
C7,-0.263,0.371,-1.379
S8,-0.925,1.743,-1.993
N9,0.066,0.102,-0.108
C10,-0.094,0.929,0.993
C11,-0.668,2.130,1.247
C12,-0.385,2.183,2.534
C13,0.230,1.284,3.117
O14,0.461,0.390,2.106
H15,0.157,-0.374,-3.184
H16,0.521,-0.777,0.080
H17,-1.174,2.757,0.540
H18,-0.762,3.208,3.220
H19,0.611,1.002,4.080

CS(=O)(=O)/C=N\C(=O)Cc1ccccc1

238.5 kJ/mol higher:
atom,x (Å),y (Å),z (Å)
C1,-3.942,0.399,-0.023
S2,-2.433,1.043,-0.357
O3,-1.685,1.367,0.887
O4,-2.560,2.123,-1.267
C5,-1.523,-0.249,-1.242
N6,-0.877,-1.201,-0.578
C7,-0.956,-1.377,0.744
O8,-1.963,-1.908,1.251
C9,0.317,-1.058,1.548
C10,1.508,-0.383,0.581
C11,1.505,0.953,0.584
C12,2.595,1.527,-0.267
C13,3.487,0.722,-0.955
C14,3.407,-0.614,-0.743
C15,2.343,-1.230,0.005
H16,-4.479,1.122,0.443
H17,-4.428,0.056,-0.986
H18,-3.815,-0.549,0.657
H19,-1.435,-0.214,-2.347
H20,0.129,-0.392,2.276
H21,0.627,-1.951,1.939
H22,0.905,1.574,1.012
H23,2.567,2.585,-0.378
H24,4.252,1.143,-1.628
H25,4.067,-1.366,-1.283
H26,2.346,-2.312,0.009

Relaxed:
atom,x (Å),y (Å),z (Å)
C1,-3.944,0.357,-0.043
S2,-2.371,1.074,-0.377
O3,-1.701,1.293,0.873
O4,-2.519,2.130,-1.332
C5,-1.489,-0.260,-1.221
N6,-0.889,-1.189,-0.622
C7,-0.910,-1.369,0.782
O8,-1.862,-1.886,1.312
C9,0.370,-1.019,1.510
C10,1.457,-0.412,0.668
C11,1.555,0.971,0.528
C12,2.546,1.529,-0.274
C13,3.448,0.708,-0.943
C14,3.358,-0.673,-0.803
C15,2.368,-1.227,-0.002
H16,-4.519,1.129,0.464
H17,-4.417,0.091,-0.985
H18,-3.792,-0.509,0.597
H19,-1.493,-0.187,-2.305
H20,0.063,-0.341,2.306
H21,0.707,-1.941,1.985
H22,0.847,1.609,1.039
H23,2.612,2.602,-0.376
H24,4.218,1.142,-1.564
H25,4.058,-1.316,-1.316
H26,2.299,-2.303,0.102

O=C(Br)C[C@@H]1CO1

48.0 kJ/mol higher:
atom,x (Å),y (Å),z (Å)
O1,-0.315,-1.884,-1.254
C2,0.490,-1.515,-0.538
Br3,2.189,-2.692,-0.514
C4,0.617,-0.367,0.443
C5,-0.671,0.380,0.520
C6,-0.830,1.519,-0.417
O7,-0.509,1.686,1.051
H8,0.693,-0.849,1.441
H9,1.470,0.166,0.149
H10,-1.532,-0.169,0.755
H11,0.065,1.796,-1.003
H12,-1.755,1.944,-0.703

Relaxed:
atom,x (Å),y (Å),z (Å)
O1,-0.371,-1.823,-1.258
C2,0.520,-1.572,-0.523
Br3,2.142,-2.680,-0.505
C4,0.598,-0.447,0.470
C5,-0.653,0.383,0.468
C6,-0.763,1.562,-0.384
O7,-0.499,1.688,1.020
H8,0.794,-0.879,1.452
H9,1.464,0.166,0.222
H10,-1.564,-0.124,0.761
H11,0.067,1.825,-1.027
H12,-1.740,1.904,-0.696

COP(=O)(OC)OCC(=O)CSC

1009.5 kJ/mol higher:
atom,x (Å),y (Å),z (Å)
C1,3.252,2.539,0.137
O2,2.020,2.527,0.962
P3,1.297,1.331,1.143
O4,-0.215,1.578,2.028
O5,2.287,0.379,1.649
C6,1.849,-0.882,2.026
O7,0.965,0.723,-0.483
C8,-0.596,0.640,-0.922
C9,-1.272,-0.355,-0.247
O10,-0.789,-1.505,0.289
C11,-2.955,-0.405,-0.628
S12,-3.116,-0.889,-2.148
C13,-2.428,-2.679,-2.213
H14,3.899,2.110,0.644
H15,3.496,3.604,-0.266
H16,2.980,2.141,-0.988
H17,2.807,-1.335,2.415
H18,1.476,-1.505,1.304
H19,1.203,-1.040,2.802
H20,-1.041,1.731,-0.349
H21,-0.744,0.786,-1.756
H22,-3.434,-1.067,0.142
H23,-3.088,0.726,-0.590
H24,-1.430,-2.932,-1.730
H25,-2.568,-3.149,-3.045
H26,-3.094,-3.287,-1.348

Relaxed:
atom,x (Å),y (Å),z (Å)
C1,3.156,2.572,0.022
O2,1.983,2.643,0.839
P3,1.140,1.359,1.145
O4,-0.009,1.606,2.000
O5,2.246,0.368,1.646
C6,1.856,-0.934,2.121
O7,0.745,0.769,-0.283
C8,-0.614,0.826,-0.672
C9,-1.388,-0.390,-0.197
O10,-0.865,-1.296,0.408
C11,-2.844,-0.423,-0.583
S12,-2.998,-1.063,-2.270
C13,-2.482,-2.766,-1.987
H14,3.926,1.993,0.527
H15,3.491,3.593,-0.122
H16,2.920,2.119,-0.938
H17,2.750,-1.378,2.543
H18,1.479,-1.529,1.295
H19,1.087,-0.833,2.881
H20,-1.102,1.716,-0.275
H21,-0.647,0.860,-1.760
H22,-3.393,-1.054,0.112
H23,-3.277,0.576,-0.598
H24,-1.463,-2.812,-1.611
H25,-2.536,-3.266,-2.951
H26,-3.156,-3.256,-1.289

CCCC(=O)[C@@H](O)CF

100.2 kJ/mol higher:
atom,x (Å),y (Å),z (Å)
C1,0.967,1.739,2.039
C2,-0.251,0.943,1.814
C3,-0.640,0.397,0.448
C4,0.287,-0.563,-0.080
O5,1.018,-1.221,0.591
C6,0.257,-0.847,-1.567
O7,1.226,-1.834,-1.900
C8,-1.032,-1.252,-2.171
F9,-1.887,-0.083,-2.163
H10,1.189,2.024,2.971
H11,0.945,2.601,1.349
H12,1.729,1.135,1.598
H13,-0.228,-0.075,2.459
H14,-1.142,1.466,2.207
H15,-0.599,1.281,-0.252
H16,-1.686,0.052,0.442
H17,0.616,0.138,-2.020
H18,1.595,-2.131,-1.065
H19,-1.459,-2.035,-1.520
H20,-0.880,-1.557,-3.185

Relaxed:
atom,x (Å),y (Å),z (Å)
C1,0.962,1.694,1.968
C2,-0.322,0.883,1.873
C3,-0.641,0.464,0.447
C4,0.294,-0.583,-0.094
O5,1.019,-1.252,0.614
C6,0.329,-0.836,-1.598
O7,1.225,-1.872,-1.886
C8,-1.027,-1.238,-2.159
F9,-1.885,-0.149,-2.177
H10,1.155,2.004,2.994
H11,0.898,2.595,1.356
H12,1.818,1.113,1.630
H13,-0.243,-0.007,2.497
H14,-1.158,1.470,2.255
H15,-0.642,1.318,-0.234
H16,-1.647,0.041,0.373
H17,0.638,0.095,-2.087
H18,1.603,-2.127,-1.032
H19,-1.484,-2.026,-1.561
H20,-0.892,-1.588,-3.180

C#CC(Cl)Cl

147.4 kJ/mol higher:
atom,x (Å),y (Å),z (Å)
C1,0.386,-0.984,1.470
C2,0.036,-0.487,0.531
C3,-0.176,0.257,-0.805
Cl4,-1.799,1.075,-0.837
Cl5,1.041,1.818,-0.995
H6,0.452,-1.706,2.455
H7,-0.092,-0.357,-1.658

Relaxed:
atom,x (Å),y (Å),z (Å)
C1,0.282,-1.039,1.411
C2,0.099,-0.371,0.427
C3,-0.117,0.417,-0.769
Cl4,-1.777,1.049,-0.817
Cl5,1.057,1.749,-0.868
H6,0.443,-1.625,2.281
H7,0.014,-0.177,-1.665